**Calculated reaction thermochemistry (gas phase, 298.15 K, machine-learned potential, ±2 kJ/mol)**

reaction: type, heat of reaction (kJ/mol), ΔG (kJ/mol)
CC(Cl)CC=O + C = C=O + CCC(C)Cl: exchange of groups with methane, 40, 35
CC(Cl)CC=O + OO = CC(Cl)CC(=O)O + O: oxidation of the C(=O)-H group with hydrogen peroxide, -371, -366
CC(Cl)CC=O + CO = COC(O)CC(C)Cl: addition of methanol to the carbonyl group, -50, 3
CC(Cl)CC=O + C#N = CC(Cl)CC(O)C#N: addition of hydrogen cyanide to the carbonyl group, -59, -14
CC(Cl)CC=O = CC=CC=O + Cl: loss of hydrogen chloride, 49, 4
CC(Cl)CC=O + [H][H] = CC(Cl)CCO: hydrogenation of the C=O bond, -76, -40
CC(Cl)CC=O + ClCl = O=CCC(Cl)CCl + Cl: chlorination of a saturated carbon, -113, -110
CC(Cl)CC=O + NO = CC(Cl)CC=NO + O: oxime formation, -55, -50
CC(F)CC=O + C#N = CC(F)CC(O)C#N: addition of hydrogen cyanide to the carbonyl group, -61, -13
CC(F)CC=O + CN = CN=CCC(C)F + O: imine formation with methylamine, -20, -16
CC(F)CC=O + [H][H] = CC(F)CCO: hydrogenation of the C=O bond, -76, -38
CC(F)CC=O + ClCl = CC(F)(Cl)CC=O + Cl: chlorination of a saturated carbon, -128, -126
CC(F)CC=O + CO = COC(O)CC(C)F: addition of methanol to the carbonyl group, -48, 4
CC(F)CC=O + NO = CC(F)CC=NO + O: oxime formation, -55, -51
CC(F)CC=O + ClCl = CC(F)C(Cl)C=O + Cl: chlorination of a saturated carbon, -110, -109
CC(F)CC=O + OO = CC(F)CC(=O)O + O: oxidation of the C(=O)-H group with hydrogen peroxide, -371, -366
CC(N)CC=O + C = CCC=O + CCN: exchange of groups with methane, 28, 18
CC(N)CC=O + ClCl = NC(CCl)CC=O + Cl: chlorination of a saturated carbon, -119, -117
CC(N)CC=O + CN = CN=CCC(C)N + O: imine formation with methylamine, -13, -9
CC(N)CC=O + C = C=O + CCC(C)N: exchange of groups with methane, 51, 45
CC(N)CC=O + CO = COC(O)CC(C)N: addition of methanol to the carbonyl group, -58, -3
CC(N)CC=O + ClCl = CC(N)C(Cl)C=O + Cl: chlorination of a saturated carbon, -116, -114
CC(N)CC=O + OO = CC(N)CC(=O)O + O: oxidation of the C(=O)-H group with hydrogen peroxide, -372, -367
CC(N)CC=O + NO = CC(N)CC=NO + O: oxime formation, -49, -45